## Reaction enthalpies from bond strengths, calculated (isolated molecules, 298.15 K, bond dissociation enthalpies in kJ/mol, ±2 kJ/mol)

C=CC(Cc1ccc(N)cc1)=NC + C (methane) -> C=CC(C)=NC + Cc1ccc(N)cc1: ΔH 12 kJ/mol
  broken: C-C in C=CC(Cc1ccc(N)cc1)=NC 303, C-H in C (methane) 438
  formed: C-C in C=CC(C)=NC 360, C-H in Cc1ccc(N)cc1 369

C=CCC(=NC)OC(C)=O + C (methane) -> CCC(=NC)OC(C)=O + C=C (ethylene): ΔH 17 kJ/mol
  broken: C-C in C=CCC(=NC)OC(C)=O 392, C-H in C (methane) 438
  formed: C-C in CCC(=NC)OC(C)=O 351, C-H in C=C (ethylene) 462

C=CCC(C)=NC + OO (hydrogen peroxide) -> C=CC(O)C(C)=NC + O (water): ΔH -280 kJ/mol
  broken: C-H in C=CCC(C)=NC 348, O-O in OO (hydrogen peroxide) 210
  formed: C-O in C=CC(O)C(C)=NC 342, H-O in O (water) 496

C=CCC(CSC)=NC + F (hydrogen fluoride) -> C=CF + CN=C(C)CSC: ΔH 45 kJ/mol
  broken: C-C in C=CCC(CSC)=NC 380, F-H in F (hydrogen fluoride) 570
  formed: C-F in C=CF 519, C-H in CN=C(C)CSC 386

C=CCC(N)=NC + Cl (hydrogen chloride) -> C=CCC(N)=NCCl + [H][H] (hydrogen): ΔH 52 kJ/mol
  broken: C-H in C=CCC(N)=NC 373, Cl-H in Cl (hydrogen chloride) 431
  formed: C-Cl in C=CCC(N)=NCCl 317, H-H in [H][H] (hydrogen) 435